**Geometry (calculated, gas phase, Å, at the energy minimum)**

20
C5H7F3N2O3
F 1.438 -3.506 0.564
H -1.644 0.043 0.185
C -1.125 1.682 -0.979
F 3.494 -2.899 0.829
C 0.412 0.242 0.192
O 1.350 0.964 -0.088
N -0.852 0.454 -0.282
C 1.837 -1.330 1.369
H -0.792 1.644 -2.016
C -2.606 1.935 -0.956
C 2.283 -2.464 0.473
H 2.540 -0.509 1.256
N 0.527 -0.853 1.027
H 1.865 -1.696 2.393
F 2.330 -2.110 -0.809
O -2.930 3.016 -1.677
H -0.216 -1.529 1.012
O -3.411 1.263 -0.365
H -0.615 2.530 -0.517
H -3.887 3.123 -1.609
SMILES: O=C(O)CNC(=O)NCC(F)(F)F

26
C7H15NO3
H 0.374 1.072 -3.305
H 1.015 0.291 -1.054
H -0.476 -0.427 -2.904
H -0.779 2.760 -0.864
H -1.575 -1.726 -0.037
H 1.935 -3.211 0.857
C 0.662 -0.225 1.688
C -0.367 0.622 -2.644
C 0.048 0.786 -1.186
C 0.805 -1.729 1.629
N 1.895 -2.216 0.994
H 1.446 0.276 1.123
O 0.003 -2.463 2.193
C -0.717 0.256 1.224
H -1.322 1.120 -2.823
H 0.835 2.759 -1.566
H 0.779 0.050 2.737
C 0.193 2.264 -0.839
H -1.396 -1.252 2.240
H 2.413 -1.633 0.366
H -0.801 1.317 1.465
H -1.951 0.502 -0.478
C -0.954 0.086 -0.277
H 0.625 2.424 0.148
O -0.935 -1.294 -0.611
O -1.756 -0.408 1.924
SMILES: CC(C)[C@@H](O)[C@@H](O)CC(N)=O

26
C7H15NO3
O -1.462 -2.352 0.426
H -0.387 0.327 1.742
H -1.934 -0.556 -1.602
H 3.712 0.702 -1.234
C 1.641 0.795 -0.620
H -4.204 -0.861 0.767
O -1.016 0.890 1.268
H 2.185 1.255 1.418
H 3.236 -0.555 -0.087
H -2.947 0.405 -0.526
C 2.910 0.020 -0.952
H 0.386 -0.836 -1.184
H 1.015 2.385 0.737
C -2.317 -1.492 0.257
H -0.840 1.479 -0.671
N -3.561 -1.629 0.766
O 0.835 -0.934 0.824
C -2.073 -0.245 -0.564
H 0.224 -1.688 0.820
C 0.496 -0.170 -0.322
C 1.895 1.785 0.511
H -3.735 -2.411 1.371
H 1.336 1.354 -1.511
H 2.748 -0.674 -1.777
H 2.709 2.457 0.240
C -0.853 0.550 -0.094
SMILES: CC(C)[C@@H](O)[C@H](O)CC(N)=O